Reaction enthalpies from bond strengths, computed (isolated molecules, 298.15 K, bond dissociation enthalpies in kJ/mol, ±2 kJ/mol)

CC(C)c1nc(N(C)C)cs1 + S -> CS + CCc1nc(N(C)C)cs1: ΔH 26.6 kJ/mol
  broken: C-C in CC(C)c1nc(N(C)C)cs1 309.5, S-H in S 380.5
  formed: C-S in CS 311.1, C-H in CCc1nc(N(C)C)cs1 352.3

CC(C)c1nccs1 + Cl -> CC(CCl)c1nccs1 + [H][H]: ΔH 65.6 kJ/mol
  broken: C-H in CC(C)c1nccs1 426.1, Cl-H in Cl 431.1
  formed: C-Cl in CC(CCl)c1nccs1 356.2, H-H in [H][H] 435.4

CCc1csc(Br)n1 + O -> CO + Cc1csc(Br)n1: ΔH 62.1 kJ/mol
  broken: C-C in CCc1csc(Br)n1 328.8, O-H in O 496.4
  formed: C-O in CO 384.1, C-H in Cc1csc(Br)n1 379.0

CCc1csc(C#N)n1 + N -> N#Cc1nc(CN)cs1 + C: ΔH 29.5 kJ/mol
  broken: C-C in CCc1csc(C#N)n1 333.8, N-H in N 448.6
  formed: C-N in N#Cc1nc(CN)cs1 314.9, C-H in C 438.0

CCc1csc(C2CC2)n1 + S -> CCc1csc(S)n1 + C1CC1: ΔH 42.3 kJ/mol
  broken: C-C in CCc1csc(C2CC2)n1 478.5, S-H in S 380.5
  formed: C-S in CCc1csc(S)n1 362.0, C-H in C1CC1 454.7

CCc1csc(CC)n1 + OO -> CCc1csc(CCO)n1 + O: ΔH -268.7 kJ/mol
  broken: C-H in CCc1csc(CC)n1 427.7, O-O in OO 209.5
  formed: C-O in CCc1csc(CCO)n1 409.5, H-O in O 496.4